Geometry and vibrations of C#C[C@]1(NS(=O)(=O)[C@@H]2CC[C@H]3CCS[C@@H]3C2)CCNC1, C14H22N2O2S2, computed (gas phase, Å, at the energy minimum):

Vibrational wavenumbers, cm⁻¹: 28, 37, 43, 48, 87, 108, 126, 144, 150, 160, 166, 187, 246, 248, 260, 280, 339, 342, 347, 388, 412, 437, 455, 479, 497, 504, 509, 542, 548, 582, 598, 622, 647, 675, 685, 696, 770, 794, 818, 824, 839, 848, 862, 896, 899, 930, 945, 966, 979, 988, 997, 1007, 1023, 1047, 1061, 1078, 1082, 1093, 1123, 1138, 1143, 1155, 1158, 1162, 1166, 1181, 1203, 1217, 1230, 1250, 1264, 1271, 1277, 1288, 1297, 1307, 1312, 1315, 1326, 1335, 1360, 1364, 1375, 1387, 1392, 1394, 1404, 1430, 1443, 1489, 1493, 1496, 1504, 1506, 1507, 1515, 1540, 2184, 2994, 2995, 3015, 3019, 3024, 3030, 3040, 3042, 3060, 3069, 3078, 3087, 3093, 3098, 3111, 3114, 3118, 3128, 3160, 3460, 3493, 3566
Zero-point energy: 223.1 kcal/mol
Entropy at 298.15 K (vibrations below 60 cm^-1 counted as 60): 595.1 J/(mol K)
Rotational constants (GHz): 0.553, 0.173, 0.156

42
C#C[C@]1(NS(=O)(=O)[C@@H]2CC[C@H]3CCS[C@@H]3C2)CCNC1
C 3.226 -0.527 0.520
C 2.321 -0.565 1.314
C 1.255 -0.682 2.302
N -0.037 -0.196 1.780
S -0.307 1.390 1.432
O 0.920 2.110 1.576
O -1.478 1.784 2.157
C -0.740 1.391 -0.296
C -2.020 0.594 -0.548
C -2.407 0.624 -2.028
C -1.240 0.146 -2.876
C -1.413 0.149 -4.384
C -0.046 -0.220 -4.964
S 1.215 0.482 -3.832
C -0.025 1.024 -2.617
C 0.427 0.934 -1.171
C 1.613 -0.080 3.681
C 0.822 -0.936 4.692
N 0.149 -1.955 3.864
C 0.997 -2.143 2.696
H 4.011 -0.467 -0.193
H -0.788 -0.549 2.366
H -0.931 2.456 -0.471
H -2.823 0.989 0.072
H -1.846 -0.442 -0.246
H -3.285 -0.004 -2.189
H -2.680 1.642 -2.324
H -0.976 -0.872 -2.563
H -1.702 1.150 -4.713
H -2.180 -0.550 -4.720
H 0.106 0.180 -5.963
H 0.085 -1.300 -4.997
H -0.291 2.061 -2.843
H 1.302 1.552 -0.979
H 0.690 -0.098 -0.934
H 2.684 -0.186 3.837
H 1.371 0.976 3.721
H 1.505 -1.382 5.420
H 0.080 -0.354 5.234
H -0.019 -2.813 4.368
H 0.488 -2.695 1.910
H 1.963 -2.616 2.910